Isomers, computed (isolated molecules, 298.15 K)

C16H19N7O (±0.3 kcal/mol)

isomer: enthalpy above the lowest of these (kcal/mol)
CN(c1ncncn1)[C@@H](CCO)[C@@H](c1ccncc1)c1c[nH]cn1: 0.0
CN(c1ncncn1)[C@@H](CCO)[C@H](c1ccncc1)c1c[nH]cn1: 0.4

C12H18N4O6S2 (±0.3 kcal/mol)

C[C@@]1(S(C)(=O)=O)C[C@@H](C(=O)Oc2ccnnc2)N[C@@H](S(N)(=O)=O)C1: 0.0
C[C@]1(S(C)(=O)=O)C[C@@H](C(=O)Oc2ccnnc2)N[C@@H](S(N)(=O)=O)C1: 1.4
C[C@@]1(S(C)(=O)=O)C[C@@H](C(=O)Oc2ccnnc2)N[C@H](S(N)(=O)=O)C1: 2.2
C[C@@]1(S(C)(=O)=O)C[C@H](C(=O)Oc2ccnnc2)N[C@@H](S(N)(=O)=O)C1: 2.5

C11H21F3N2OS (±0.3 kcal/mol)

CC(C)[C@@H](C[C@H]1CCS[C@H](OC(F)(F)F)C1)NN: 0.0
CC(C)[C@@H](C[C@@H]1CCS[C@H](OC(F)(F)F)C1)NN: 0.7
CC(C)[C@@H](C[C@H]1CCS[C@@H](OC(F)(F)F)C1)NN: 0.7

C12H22BNO3S (±0.3 kcal/mol)

OB(O/C=C\C1CCOCC1)S[C@@H]1CCCNC1: 0.0
OB(O/C=C/C1CCOCC1)S[C@@H]1CCCNC1: 3.4

C17H19N3O (±0.3 kcal/mol)

C(=N\c1cc2ccccc2cn1)/[C@@H]1NCC[C@@H]2CCO[C@@H]21: 0.0
C(=N/c1cc2ccccc2cn1)/[C@@H]1NCC[C@@H]2CCO[C@@H]21: 2.7
C(=N/c1cc2ccccc2cn1)/[C@@H]1NCC[C@H]2CCO[C@@H]21: 5.4
C(=N/c1cc2ccccc2cn1)/[C@@H]1NCC[C@@H]2CCO[C@H]21: 6.6

C8H17NO3S (±0.6 kcal/mol)

CC(C)(C)CC(=O)NCS(C)(=O)=O: 0.0
CC(C)CC(=O)N(C)CS(C)(=O)=O: 8.7